**Tautomers, calculated (gas phase, 298.15 K, from a machine-learned potential, ±1.7 kJ/mol)**

| tautomer A | tautomer B | ΔH (A to B) (kJ/mol) | ΔG (A to B) (kJ/mol) |
| --- | --- | --- | --- |
| O=C(CS)OCF | OC(=CS)OCF | 79.6 | 83.2 |
| O=C(CS)OCF | OC(C=S)OCF | 100.2 | 102.2 |
| O=C(CS)OCS | OC(C=S)OCS | 110.8 | 111.8 |
| O=C(CS)OCS | OC(=CS)OCS | 87.9 | 88.9 |
| O=C(CS)OC[N+](=O)[O-] | O=C(CS)OC=[N+]([O-])O | 71.3 | 69.5 |
| O=C(CS)OC[N+](=O)[O-] | O=[N+]([O-])COC(O)C=S | 102.2 | 104.5 |
| O=C(CS)OC[N+](=O)[O-] | [O-][N+](O)=COC(O)=CS | 150.7 | 151.8 |
| O=C(CS)OC[N+](=O)[O-] | [O-][N+](O)=COC(O)C=S | 158.1 | 162.7 |
| O=C(C[N+](=O)[O-])OCF | O=[N+]([O-])C=C(O)OCF | 40.9 | 46.3 |
| O=C(C[N+](=O)[O-])OCF | O=C(C=[N+]([O-])O)OCF | 43.8 | 44.7 |
| O=C(C[N+](=O)[O-])OCF | [O-][N+](O)=C=C(O)OCF | 241.4 | 242.4 |
| O=C(O)CC(=O)OCS | O=C(C=C(O)O)OCS | 29.1 | 32.0 |
| O=C(O)CC(=O)OCS | O=C(O)C=C(O)OCS | 42.5 | 44.7 |
| O=C(O)COC(=O)CF | O=C(CF)OC=C(O)O | 106.8 | 102.9 |
| O=C(O)COC(=O)CF | OC(O)=COC(O)=CF | 213.8 | 214.0 |
| O=C(O)COC(=O)CF | O=C(O)COC(O)=CF | 121.2 | 121.7 |